Calculated conformers (gas phase, atoms numbered as in the SMILES, hydrogens last, machine-learned potential, ±0.4 kJ/mol)

**COC(=O)[C@@H]1CCC[C@H]1C#N**

conformer: shape | energy above the lowest (kJ/mol)
- 1: C1-O2-C3-O4 -1°; O2-C3-C5-C6 -78° | 0.0
- 2: C1-O2-C3-O4 -1°; O2-C3-C5-C6 -70° | 0.1
- 3: C1-O2-C3-O4 1°; O2-C3-C5-C6 -154° | 3.5
- 4: C1-O2-C3-O4 0°; O2-C3-C5-C6 -176° | 3.6
- 5: C1-O2-C3-O4 -1°; O2-C3-C5-C6 86° | 5.9

**COC(=O)[C@@H]1CCC[C@@H]1C(=O)O**

- 1: C1-O2-C3-O4 1°; O2-C3-C5-C6 -93°; C8-C9-C10-O11 -145°; C9-C10-O12-H24 178° | 0.0
- 2: C1-O2-C3-O4 -1°; O2-C3-C5-C6 -33°; C8-C9-C10-O11 -89°; C9-C10-O12-H24 -178° | 0.3
- 3: C1-O2-C3-O4 3°; O2-C3-C5-C6 -163°; C8-C9-C10-O11 -16°; C9-C10-O12-H24 176° | 1.7
- 4: C1-O2-C3-O4 2°; O2-C3-C5-C6 167°; C8-C9-C10-O11 101°; C9-C10-O12-H24 178° | 3.8
- 5: C1-O2-C3-O4 -4°; O2-C3-C5-C6 75°; C8-C9-C10-O11 -152°; C9-C10-O12-H24 177° | 5.3